## Calculated bond lengths and angles (isolated molecules, atoms numbered as in the SMILES, hydrogens last)

### O=C[C@H]1O[C@H]1c1ccc(Cl)cc1

bond: length (Å)
O1=C2: 1.207
C2-C3: 1.488
C3-O4: 1.431
O4-C5: 1.416
C5-C6: 1.488
C6:C7: 1.392
C7:C8: 1.390
C8:C9: 1.388
C9-Cl10: 1.730
C9:C11: 1.389
C11:C12: 1.388
C5-C3: 1.480
C12:C6: 1.394

angle: value (degrees)
O1-C2-C3: 122.1
C2-C3-O4: 115.8
C2-C3-C5: 120.1
O4-C3-C5: 58.2
C3-O4-C5: 62.6
O4-C5-C6: 117.6
O4-C5-C3: 59.2
C6-C5-C3: 123.6
C5-C6-C7: 121.2
C5-C6-C12: 119.3
C7-C6-C12: 119.5
C6-C7-C8: 120.4
C7-C8-C9: 119.3
C8-C9-Cl10: 119.5

### O=C[C@H]1O[C@H]1c1ccc([N+](=O)[O-])cc1

bond: length (Å)
O1=C2: 1.206
C2-C3: 1.489
C3-O4: 1.431
O4-C5: 1.415
C5-C6: 1.488
C6:C7: 1.393
C7:C8: 1.389
C8:C9: 1.385
C9-N10: 1.469
N10=O11: 1.222
N10-O12: 1.222
C9:C13: 1.387
C13:C14: 1.387
C5-C3: 1.480
C14:C6: 1.395

angle: value (degrees)
O1-C2-C3: 122.0
C2-C3-O4: 115.9
C2-C3-C5: 120.2
O4-C3-C5: 58.1
C3-O4-C5: 62.7
O4-C5-C6: 117.6
O4-C5-C3: 59.2
C6-C5-C3: 123.1
C5-C6-C7: 121.0
C5-C6-C14: 119.1
C7-C6-C14: 119.9
C6-C7-C8: 120.3
C7-C8-C9: 118.6
C8-C9-N10: 118.9